Calculated reaction thermochemistry (gas phase, 298.15 K, from a machine-learned potential, ±0.03 eV)

reaction: type | heat of reaction (eV) | ΔG (eV)
- N#CC1CCC(Oc2ccccc2)C1=O + hydrogen cyanide, C#N → N#CC1CCC(Oc2ccccc2)C1(O)C#N: addition of hydrogen cyanide to the carbonyl group | -0.604 | -0.115
- N#CC1CCC(Oc2ccccc2)C1=O + nitric acid, O[N+](=O)[O-] → N#CC1CCC(Oc2cccc([N+](=O)[O-])c2)C1=O + water, O: nitration of the aromatic ring with nitric acid | -1.302 | -1.233
- N#CCC1CCC(Br)C1=O + hydrogen cyanide, C#N → N#CCC1CCC(Br)C1(O)C#N: addition of hydrogen cyanide to the carbonyl group | -0.503 | -0.026
- N#CCC1CCC(Br)C1=O + hydroxylamine, NO → N#CCC1CCC(Br)C1=NO + water, O: oxime formation | -0.521 | -0.447
- N#CCC1CCC(C2CO2)C1=O + hydroxylamine, NO → N#CCC1CCC(C2CO2)C1=NO + water, O: oxime formation | -0.414 | -0.348
- N#CCC1CCC(C2CO2)C1=O + water, O → N#CCC1CCC(C2CO2)C1(O)O: hydration of the carbonyl group | -0.255 | 0.256
- N#Cc1ccc(C2CCCC2=O)cc1 + water, O → N#Cc1ccc(C2CCCC2(O)O)cc1: hydration of the carbonyl group | -0.224 | 0.275
- N#Cc1ccc(C2CCCC2=O)cc1 + hydroxylamine, NO → N#Cc1ccc(C2CCCC2=NO)cc1 + water, O: oxime formation | -0.471 | -0.410
- NC(=O)C1CCC(C2CCC2)C1=O + chlorine, ClCl → NC(=O)C1(Cl)CCC(C2CCC2)C1=O + hydrogen chloride, Cl: chlorination of a saturated carbon | -1.143 | -1.114
- NC(=O)C1CCC(C2CCC2)C1=O + hydrogen, [H][H] → CCCCC1CCC(C(N)=O)C1=O: opening of the four-membered ring with hydrogen | -1.475 | -1.169
- NC(=O)C1CCCC1=O + chlorine, ClCl → NC(=O)C1CCC(Cl)C1=O + hydrogen chloride, Cl: chlorination of a saturated carbon | -1.174 | -1.146
- NC(=O)C1CCCC1=O + water, O → ammonia, N + O=C(O)C1CCCC1=O: hydrolysis of the C(=O)-N bond | 0.167 | 0.178